## Bond dissociation enthalpies, calculated (isolated molecules, 298.15 K, machine-learned potential, ±0.02 eV)

### C#CCNC(=O)C(N)O

bond: radicals formed, bond dissociation enthalpy (eV)
C-C: [C]#C + [CH2]NC(=O)C(N)O, 5.013
C-N: C#C[CH2] + [NH]C(=O)C(N)O, 3.740
C-N: C#CC[NH] + NC(O)[C]=O, 4.462
C-C: C#CCN[C]=O + N[CH]O, 3.799
C-N: C#CCNC(=O)[CH]O + [NH2] (amino radical), 3.467
C-O: C#CCNC(=O)[CH]N + [OH] (hydroxyl radical), 3.799
C-H: [C]#CCNC(=O)C(N)O + [H] (hydrogen atom), 5.790
C-H: C#C[CH]NC(=O)C(N)O + [H] (hydrogen atom), 3.561
N-H: C#CC[N]C(=O)C(N)O + [H] (hydrogen atom), 4.857
C-H: C#CCNC(=O)[C](N)O + [H] (hydrogen atom), 3.661
N-H: C#CCNC(=O)C([NH])O + [H] (hydrogen atom), 4.456
O-H: C#CCNC(=O)C(N)[O] + [H] (hydrogen atom), 4.689

### C#CCNC(=O)CN

C-C: [C]#C + [CH2]NC(=O)CN, 5.009
C-N: C#C[CH2] + [NH]C(=O)CN, 3.636
C-N: C#CC[NH] + NC[C]=O, 4.224
C-C: C#CCN[C]=O + [CH2]N, 3.586
C-N: C#CCNC([CH2])=O + [NH2] (amino radical), 3.644
C-H: [C]#CCNC(=O)CN + [H] (hydrogen atom), 5.779
C-H: C#C[CH]NC(=O)CN + [H] (hydrogen atom), 3.536
N-H: C#CC[N]C(=O)CN + [H] (hydrogen atom), 4.758
C-H: C#CCNC(=O)[CH]N + [H] (hydrogen atom), 3.683
N-H: C#CCNC(=O)C[NH] + [H] (hydrogen atom), 4.329